## Bond lengths and angles (computed, isolated molecules, atoms numbered as in the SMILES, hydrogens last)

### C[C@H]1CC[C@H]2CO[C@@]21Cc1cc2c(nn1)[C@@H](OC(F)(F)F)CO2

bond,length (Å)
C1-C2,1.519
C2-C3,1.585
C3-C4,1.580
C4-C5,1.514
C5-C6,1.537
C6-O7,1.468
O7-C8,1.481
C8-C9,1.531
C9-C10,1.507
C10:C11,1.403
C11:C12,1.372
C12:C13,1.392
C13:N14,1.315
N14:N15,1.335
C13-C16,1.501
C16-O17,1.443
O17-C18,1.342
C18-F19,1.330
C18-F20,1.342
C18-F21,1.319
C16-C22,1.529
C22-O23,1.449
C8-C2,1.527
N15:C10,1.342
C8-C5,1.505
O23-C12,1.346

angle,value (degrees)
C1-C2-C3,112.4
C1-C2-C8,120.5
C3-C2-C8,97.9
C2-C3-C4,109.6
C3-C4-C5,97.3
C4-C5-C6,147.3
C4-C5-C8,103.8
C6-C5-C8,85.0
C5-C6-O7,87.6
C6-O7-C8,88.3
O7-C8-C9,108.0
O7-C8-C2,129.4
O7-C8-C5,88.4
C9-C8-C2,112.2

### CCO[C@H](SC)[P@@](C)c1cc(F)cc(OCC(C)C)c1

bond,length (Å)
C1-C2,1.508
C2-O3,1.424
O3-C4,1.399
C4-S5,1.819
S5-C6,1.804
C4-P7,1.868
P7-C8,1.832
P7-C9,1.831
C9:C10,1.404
C10:C11,1.375
C11-F12,1.346
C11:C13,1.389
C13:C14,1.390
C14-O15,1.356
O15-C16,1.421
C16-C17,1.517
C17-C18,1.524
C17-C19,1.524
C14:C20,1.399
C20:C9,1.389

angle,value (degrees)
C1-C2-O3,107.7
C2-O3-C4,113.8
O3-C4-S5,113.4
O3-C4-P7,106.7
S5-C4-P7,112.2
C4-S5-C6,99.5
C4-P7-C8,98.2
C4-P7-C9,97.5
C8-P7-C9,102.0
P7-C9-C10,116.8
P7-C9-C20,123.6
C10-C9-C20,119.6
C9-C10-C11,118.2
C10-C11-F12,119.0

### FC(F)(F)C=C=CCc1ccccc1

bond,length (Å)
F1-C2,1.340
C2-F3,1.341
C2-F4,1.332
C2-C5,1.493
C5=C6,1.306
C6=C7,1.305
C7-C8,1.512
C8-C9,1.502
C9:C10,1.394
C10:C11,1.390
C11:C12,1.391
C12:C13,1.390
C13:C14,1.391
C14:C9,1.393

angle,value (degrees)
F1-C2-F3,106.5
F1-C2-F4,107.5
F1-C2-C5,111.0
F3-C2-F4,107.5
F3-C2-C5,111.2
F4-C2-C5,112.8
C2-C5-C6,122.1
C5-C6-C7,177.9
C6-C7-C8,123.4
C7-C8-C9,112.7
C8-C9-C10,120.3
C8-C9-C14,120.7
C10-C9-C14,118.9
C9-C10-C11,120.6